Geometry and vibrations of CS(=O)(=O)[C@H]1CCN=N1, C4H8N2O2S, computed (isolated molecules, Å, at the energy minimum)

17
CS(=O)(=O)[C@H]1CCN=N1 C4H8N2O2S
C -1.259 -0.350 1.068
C -0.205 0.562 0.452
H 2.190 0.667 -1.287
S -0.128 0.294 -1.324
H 1.431 0.960 -2.885
C 1.352 1.115 -1.812
H -0.346 1.629 0.609
O 0.042 -1.117 -1.523
H -0.359 -2.350 1.010
O -1.250 0.970 -1.904
C -0.389 -1.465 1.644
H 1.260 2.173 -1.586
H -1.972 -0.714 0.332
H -0.652 -1.768 2.654
N 0.989 -0.926 1.665
H -1.801 0.182 1.845
N 1.095 0.139 1.043

Vibrational wavenumbers, cm⁻¹: 65, 97, 178, 187, 215, 284, 304, 359, 433, 506, 536, 674, 767, 785, 839, 862, 904, 921, 969, 978, 982, 1043, 1074, 1152, 1181, 1229, 1256, 1281, 1324, 1331, 1354, 1378, 1456, 1463, 1475, 1504, 1598, 3064, 3083, 3092, 3121, 3136, 3151, 3170, 3185
Zero-point energy: 347 kJ/mol
Entropy at 298.15 K (vibrations below 60 cm^-1 counted as 60): 387.1 J/(mol K)
Rotational constants (GHz): 2.746, 1.209, 1.079